Distorted molecules: computed positions (Å) and forces (eV/Å, ±0.009); atoms in the order of the SMILES, hydrogens last

C=C/C=C(/CC(C)=O)C(=O)C#CC

Energy above the relaxed shape: 1.717 eV

atom x y z Fx Fy Fz
C1 -1.896 1.322 -2.785 -0.053 0.055 0.164
C2 -1.168 0.630 -1.910 1.083 -1.396 -0.102
C3 -0.610 1.188 -0.706 -0.336 1.086 1.008
C4 0.171 0.677 0.291 -0.035 0.699 -1.762
C5 0.596 1.498 1.470 -3.903 1.824 -0.346
C6 -0.269 1.058 2.712 4.241 -0.051 -0.869
C7 0.533 1.005 3.956 -0.684 2.873 2.603
O8 -1.358 0.653 2.577 -3.080 -0.569 -0.097
C9 0.699 -0.669 0.298 -0.025 -1.765 -0.120
O10 1.171 -1.068 1.351 0.468 -0.303 0.249
C11 0.653 -1.643 -0.833 -0.402 11.927 12.256
C12 0.679 -2.384 -1.637 0.574 -11.088 -11.391
C13 0.718 -3.374 -2.701 -0.138 -1.948 1.461
H14 -2.073 2.372 -2.608 -0.347 0.065 -0.176
H15 -2.294 0.803 -3.643 -0.025 0.351 -0.168
H16 -0.867 -0.389 -2.163 -0.443 0.256 0.162
H17 -0.985 2.206 -0.515 0.324 -0.278 -0.096
H18 0.101 2.553 1.264 1.683 -1.592 0.404
H19 1.645 1.488 1.650 0.634 0.236 0.171
H20 1.348 0.330 3.851 0.418 -0.871 -0.079
H21 -0.137 0.810 4.860 1.092 -0.025 -1.217
H22 1.054 2.040 4.142 -1.013 -1.699 -0.400
H23 1.692 -3.512 -3.120 0.730 0.039 0.008
H24 0.109 -3.063 -3.478 -1.289 0.601 -1.604
H25 0.342 -4.414 -2.403 0.526 1.574 -0.059

C[S@@](=O)C[C@@H](CC=O)c1ccncc1

Energy above the relaxed shape: 8.351 eV

atom x y z Fx Fy Fz
C1 -2.213 3.437 0.739 3.392 -3.943 -6.118
S2 -2.480 1.588 0.964 10.332 3.763 7.309
O3 -3.284 0.942 0.114 -7.547 -4.233 -7.529
C4 -0.585 1.154 0.239 -6.079 -3.166 -6.470
C5 -0.200 -0.395 0.218 -10.464 4.172 4.598
C6 -1.146 -1.103 -0.671 4.188 -3.439 -4.853
C7 -1.054 -2.784 -0.570 -1.633 4.872 6.305
O8 -0.823 -3.148 0.620 0.192 -0.705 -3.800
C9 1.113 -0.598 0.135 2.680 -3.974 3.528
C10 1.683 -0.268 -0.980 7.019 -2.097 1.210
C11 3.086 -0.421 -1.078 4.392 -1.954 -0.435
N12 4.010 -1.107 -0.282 -6.340 -0.639 2.436
C13 3.114 -1.722 0.886 0.464 2.355 -1.515
C14 1.748 -1.415 1.126 2.231 -1.473 0.269
H15 -3.128 3.657 0.917 -5.426 3.096 2.769
H16 -2.275 3.557 -0.414 0.594 -0.221 1.367
H17 -1.247 3.766 1.011 0.262 0.622 1.238
H18 -0.050 1.737 0.755 4.677 4.163 4.025
H19 -0.726 1.581 -0.867 0.390 -0.721 2.179
H20 -0.735 -0.514 1.247 1.768 -0.995 -0.847
H21 -0.765 -0.976 -1.770 -0.567 0.240 1.424
H22 -2.140 -0.806 -0.749 -1.759 0.322 0.645
H23 -1.869 -3.121 -1.161 -0.008 -1.924 -1.212
H24 1.415 0.404 -1.599 -3.071 4.117 -4.443
H25 3.688 -0.095 -1.979 -1.300 0.216 0.849
H26 3.593 -2.279 1.673 0.672 -0.237 -0.362
H27 1.238 -1.970 2.066 0.941 1.783 -2.568

NC/C=C\C=C/CCl

Energy above the relaxed shape: 0.362 eV

atom x y z Fx Fy Fz
N1 0.536 0.049 3.385 -1.135 -1.156 -1.721
C2 1.157 -0.053 2.073 0.337 -0.873 -1.676
C3 0.331 -0.962 1.132 0.858 1.059 2.140
C4 -0.148 -0.664 -0.059 -0.538 0.086 -1.916
C5 0.044 0.562 -0.826 1.124 0.579 2.155
C6 -0.333 0.830 -2.055 -0.946 -0.098 -2.112
C7 -1.030 -0.131 -2.953 -1.125 2.126 0.254
Cl8 -2.799 0.374 -3.227 0.878 -0.082 0.054
H9 -0.360 0.510 3.281 0.179 0.034 0.242
H10 1.111 0.559 3.975 1.005 1.157 1.356
H11 2.159 -0.535 2.142 -0.608 0.249 0.333
H12 1.348 0.892 1.538 -0.164 -0.024 0.407
H13 0.072 -1.897 1.576 -0.099 -0.599 0.164
H14 -0.720 -1.424 -0.580 -0.050 -0.111 0.190
H15 0.584 1.361 -0.303 -0.247 -0.255 -0.189
H16 -0.182 1.788 -2.534 0.242 0.140 0.393
H17 -0.603 -0.217 -3.910 0.470 0.221 -1.203
H18 -1.121 -1.066 -2.560 -0.182 -2.454 1.129

CN(C)[C@@H]1C=CCC[C@@H]1N

Energy above the relaxed shape: 0.448 eV

atom x y z Fx Fy Fz
C1 2.145 -0.824 -1.058 0.851 -0.287 0.176
N2 0.972 -1.235 -0.332 0.526 -1.439 0.967
C3 1.418 -2.229 0.677 -0.769 0.838 -0.010
C4 0.334 -0.132 0.335 -0.838 1.245 -0.303
C5 -0.914 -0.576 1.025 -2.292 2.108 0.616
C6 -2.038 0.204 1.205 4.258 0.327 -2.316
C7 -2.128 1.569 0.608 0.164 1.198 -0.585
C8 -0.778 2.118 0.042 0.125 -1.629 2.450
C9 -0.028 1.014 -0.672 0.217 -0.522 0.186
N10 -0.796 0.552 -1.824 1.004 -0.221 -0.573
H11 2.859 -0.237 -0.436 -0.263 -0.162 -0.162
H12 2.691 -1.708 -1.434 -0.378 0.416 0.144
H13 1.839 -0.226 -1.886 0.085 0.439 -0.682
H14 1.930 -3.008 0.193 0.503 -1.106 -0.848
H15 2.139 -1.814 1.378 0.071 0.424 0.332
H16 0.591 -2.664 1.231 0.013 0.120 -0.085
H17 0.990 0.319 1.096 0.316 -0.020 0.030
H18 -0.944 -1.477 1.554 0.167 -1.411 0.377
H19 -2.870 -0.147 1.668 -2.107 -1.163 1.477
H20 -2.846 1.582 -0.230 -0.038 -0.089 0.335
H21 -2.515 2.290 1.348 0.025 -0.272 -0.225
H22 -0.918 2.941 -0.592 -0.361 1.084 -0.916
H23 -0.147 2.456 0.908 -0.487 -0.235 -0.706
H24 0.900 1.448 -1.018 0.246 0.022 -0.268
H25 -0.348 -0.276 -2.243 -0.130 0.613 0.320
H26 -1.659 0.192 -1.487 -0.906 -0.275 0.270